# Bond lengths and angles (calculated, gas phase, atoms numbered as in the SMILES, hydrogens last)

## COC(=O)CSCS(C)(=O)=O

bond: length (Å)
C1-O2: 1.433
O2-C3: 1.333
C3=O4: 1.203
C3-C5: 1.515
C5-S6: 1.798
S6-C7: 1.793
C7-S8: 1.788
S8-C9: 1.761
S8=O10: 1.438
S8=O11: 1.434

angle: value (degrees)
C1-O2-C3: 114.4
O2-C3-O4: 124.5
O2-C3-C5: 109.7
O4-C3-C5: 125.8
C3-C5-S6: 114.5
C5-S6-C7: 101.8
S6-C7-S8: 116.9
C7-S8-C9: 105.0
C7-S8-O10: 107.1
C7-S8-O11: 106.6
C9-S8-O10: 108.6
C9-S8-O11: 109.0
O10-S8-O11: 119.5

## COC(=O)CSCc1ccc([N+](=O)[O-])cc1

bond: length (Å)
C1-O2: 1.434
O2-C3: 1.336
C3=O4: 1.208
C3-C5: 1.502
C5-S6: 1.809
S6-C7: 1.817
C7-C8: 1.499
C8:C9: 1.397
C9:C10: 1.385
C10:C11: 1.388
C11-N12: 1.468
N12=O13: 1.222
N12-O14: 1.222
C11:C15: 1.384
C15:C16: 1.391
C16:C8: 1.394

angle: value (degrees)
C1-O2-C3: 114.6
O2-C3-O4: 123.9
O2-C3-C5: 111.8
O4-C3-C5: 124.2
C3-C5-S6: 110.1
C5-S6-C7: 100.2
S6-C7-C8: 113.0
C7-C8-C9: 120.4
C7-C8-C16: 120.2
C9-C8-C16: 119.4
C8-C9-C10: 120.8
C9-C10-C11: 118.4
C10-C11-N12: 118.8
C10-C11-C15: 122.4

## COCCSCC#N

bond: length (Å)
C1-O2: 1.411
O2-C3: 1.410
C3-C4: 1.511
C4-S5: 1.805
S5-C6: 1.813
C6-C7: 1.459
C7#N8: 1.156

angle: value (degrees)
C1-O2-C3: 111.5
O2-C3-C4: 109.1
C3-C4-S5: 114.8
C4-S5-C6: 100.8
S5-C6-C7: 111.9
C6-C7-N8: 177.8

## COCCSCC(N)=O

bond: length (Å)
C1-O2: 1.410
O2-C3: 1.406
C3-C4: 1.511
C4-S5: 1.809
S5-C6: 1.807
C6-C7: 1.521
C7-N8: 1.353
C7=O9: 1.216

angle: value (degrees)
C1-O2-C3: 112.6
O2-C3-C4: 107.7
C3-C4-S5: 115.7
C4-S5-C6: 102.6
S5-C6-C7: 117.9
C6-C7-N8: 116.4
C6-C7-O9: 120.3
N8-C7-O9: 123.2

## COCCSCF

bond: length (Å)
C1-O2: 1.410
O2-C3: 1.409
C3-C4: 1.511
C4-S5: 1.809
S5-C6: 1.783
C6-F7: 1.387

angle: value (degrees)
C1-O2-C3: 111.6
O2-C3-C4: 109.2
C3-C4-S5: 114.4
C4-S5-C6: 100.4
S5-C6-F7: 112.0

## COCCSCOC

bond: length (Å)
C1-O2: 1.408
O2-C3: 1.411
C3-C4: 1.514
C4-S5: 1.804
S5-C6: 1.809
C6-O7: 1.401
O7-C8: 1.414

angle: value (degrees)
C1-O2-C3: 111.6
O2-C3-C4: 107.3
C3-C4-S5: 113.3
C4-S5-C6: 100.4
S5-C6-O7: 116.2
C6-O7-C8: 112.8